Conformers of CC(C)[C@@H]1CC[C@H]1c1ccc(N)cc1 (calculated, gas phase, atoms numbered as in the SMILES, hydrogens last, machine-learned potential, ±0.4 kJ/mol):

conformer,shape,ΔE (kJ/mol)
1,C1-C2-C4-C5 172°; C6-C7-C8-C9 -124°; C10-C11-N12-H30 156°,0.0
2,C1-C2-C4-C5 -65°; C6-C7-C8-C9 57°; C10-C11-N12-H30 28°,0.0
3,C1-C2-C4-C5 -179°; C6-C7-C8-C9 52°; C10-C11-N12-H30 -156°,6.3
4,C1-C2-C4-C5 -66°; C6-C7-C8-C9 -130°; C10-C11-N12-H30 -27°,6.7
5,C1-C2-C4-C5 -62°; C6-C7-C8-C9 164°; C10-C11-N12-H30 28°,9.2